# Geometry (calculated, gas phase, Å, at the energy minimum)

## C#C[C@H]1C[N@]1NC(C)=O, C6H8N2O

17
C#C[C@H]1C[N@]1NC(C)=O C6H8N2O
C 3.833 -1.392 0.558
C 2.751 -0.877 0.680
C 1.468 -0.250 0.843
C 1.172 1.084 0.273
N 0.645 -0.110 -0.394
N -0.731 -0.290 -0.082
C -1.635 0.574 -0.665
C -3.057 0.070 -0.653
O -1.318 1.653 -1.115
H 4.786 -1.846 0.441
H 0.912 -0.522 1.730
H 1.931 1.596 -0.296
H 0.460 1.701 0.797
H -0.985 -1.265 -0.104
H -3.293 -0.316 -1.644
H -3.219 -0.715 0.082
H -3.719 0.906 -0.450

Rotational constants (GHz): 5.653, 0.783, 0.723

## C#C[C@H]1C[N@@]1NC(C)=O, C6H8N2O

17
C#C[C@H]1C[N@@]1NC(C)=O C6H8N2O
C 0.196 2.887 -1.100
C 0.812 1.908 -0.758
C 1.482 0.708 -0.342
C 1.627 0.431 1.120
N 0.689 -0.355 0.340
N -0.657 -0.053 0.580
C -1.629 -0.905 0.101
C -1.183 -2.288 -0.279
O -2.783 -0.529 0.049
H -0.331 3.755 -1.409
H 2.219 0.316 -1.026
H 2.494 -0.104 1.478
H 1.206 1.169 1.790
H -0.928 0.924 0.587
H -2.069 -2.881 -0.479
H -0.590 -2.736 0.514
H -0.555 -2.246 -1.167

Rotational constants (GHz): 2.670, 1.163, 0.920